# Vibrations (computed, isolated molecules, harmonic)

## COc1ccc(CC(=O)OC(C)=O)cc1, C11H12O4

Frequencies (harmonic, cm-1): 21, 39, 58, 73, 86, 107, 123, 161, 192, 241, 265, 328, 348, 360, 399, 424, 455, 512, 531, 560, 578, 644, 651, 670, 724, 787, 796, 829, 845, 867, 929, 955, 980, 981, 1030, 1032, 1069, 1081, 1126, 1136, 1183, 1199, 1213, 1222, 1232, 1261, 1289, 1325, 1339, 1362, 1408, 1454, 1468, 1477, 1480, 1485, 1507, 1517, 1556, 1630, 1666, 1818, 1846, 3023, 3059, 3081, 3091, 3136, 3139, 3160, 3171, 3183, 3186, 3207, 3221
Zero-point energy: 133.8 kcal/mol
Entropy at 298.15 K (vibrations below 60 cm^-1 counted as 60): 509.9 J/(mol K)
Rotational constants (GHz): 1.127, 0.366, 0.322

## C[C@@H]1C[C@@H](C)[C@@H](Nc2ccccc2CN)CN1, C14H23N3

Frequencies (harmonic, cm-1): 38, 51, 64, 114, 133, 151, 167, 200, 211, 229, 238, 250, 286, 302, 307, 338, 364, 385, 405, 462, 470, 488, 514, 534, 581, 602, 617, 643, 730, 745, 761, 776, 779, 813, 856, 868, 873, 884, 893, 932, 948, 980, 985, 1002, 1007, 1020, 1042, 1055, 1063, 1075, 1106, 1120, 1141, 1156, 1172, 1173, 1183, 1186, 1196, 1227, 1262, 1265, 1284, 1294, 1305, 1324, 1343, 1347, 1361, 1370, 1377, 1386, 1391, 1413, 1422, 1423, 1428, 1474, 1483, 1492, 1500, 1505, 1506, 1509, 1513, 1517, 1521, 1571, 1638, 1650, 1658, 2930, 2949, 3010, 3022, 3032, 3038, 3039, 3053, 3054, 3073, 3088, 3106, 3107, 3118, 3121, 3165, 3182, 3202, 3209, 3495, 3498, 3523, 3586
Zero-point energy: 225.9 kcal/mol
Entropy at 298.15 K (vibrations below 60 cm^-1 counted as 60): 532.8 J/(mol K)
Rotational constants (GHz): 0.889, 0.262, 0.220